House of single atoms of Br and K, K8Br8, computed

Start (Å):
Br -6.95 0.07 0.02
K -3.61 0.03 0.14
Br -0.49 -0.04 -0.00
K 2.75 -0.08 0.04
Br 5.97 -0.07 0.04
K 6.69 2.35 -0.04
Br 6.85 5.39 -0.00
K 6.83 8.66 0.04
Br 4.82 11.10 0.00
K 2.48 13.24 -0.03
Br 0.25 15.64 0.02
K -2.02 13.95 -0.02
Br -4.16 11.60 0.09
K -6.52 9.39 -0.02
Br -6.78 6.42 -0.04
K -6.75 3.23 -0.00

Relaxed: K8Br8
Energy released: 150 kJ/mol, ±2%

Relaxed positions (Å):
Br (-5.52, 0.75, 0.06); K (-3.00, -0.89, 0.10); Br (-0.11, -1.73, 0.12); K (2.81, -1.00, 0.09); Br (5.34, 0.62, 0.04); K (6.77, 3.27, -0.00); Br (7.28, 6.23, -0.04); K (6.67, 9.18, -0.04); Br (5.36, 11.88, -0.02); K (2.95, 13.68, -0.02); Br (0.06, 14.51, -0.01); K (-2.82, 13.63, -0.00); Br (-5.25, 11.86, -0.01); K (-6.69, 9.22, -0.03); Br (-7.50, 6.32, -0.03); K (-7.01, 3.36, 0.02)

Heated to 2200 K, 1.5 ps at each temperature: K6Br6 and 2 KBr


Pair of linked rings of single atoms of Al and O, Al10O13

Start (Å):
O (3.35, -0.11, 0.09); O (1.59, 2.73, -0.09); O (-0.01, 3.18, 0.02); Al (-1.62, 2.96, -0.07); Al (-2.76, 1.63, 0.08); O (-3.15, 0.01, -0.07); Al (-2.69, -1.61, -0.01); Al (-1.62, -2.96, 0.01); O (-0.00, -3.26, -0.03); Al (1.65, -2.82, 0.03); O (2.80, -1.68, -0.05); Al (6.71, -0.14, -0.04); Al (6.16, -0.04, 1.59); O (4.96, -0.10, 2.77); O (3.47, -0.01, 3.13); Al (1.64, -0.09, 2.92); Al (0.62, -0.05, 1.57); O (0.30, -0.15, 0.01); O (0.59, 0.11, -1.67); O (1.60, -0.09, -2.92); Al (3.34, 0.01, -3.13); O (5.02, 0.04, -2.76); O (6.19, -0.00, -1.65)

Relaxed: Al9O12 and AlO
Energy released: 60.0 eV, ±2%

Relaxed positions (Å):
O (3.07, 0.17, 1.18); O (0.25, 2.32, -1.20); O (1.61, 2.35, -0.54); Al (0.97, 4.09, -1.14); Al (-4.11, 1.62, -0.23); O (-2.42, 1.50, -0.35); Al (-0.89, 0.94, -0.66); Al (0.25, -1.41, 1.31); O (1.01, -2.04, -0.23); Al (2.57, -1.92, -1.22); O (4.08, -1.88, -0.51); Al (6.78, 0.24, 0.96); Al (4.53, -0.95, 0.87); O (3.98, -0.99, 3.49); O (4.00, -1.97, 2.28); Al (2.47, -0.95, 2.58); Al (1.90, 0.63, -0.01); O (0.23, 0.30, 0.55); O (-0.64, -0.18, -2.05); O (-1.50, -1.46, -1.74); Al (0.21, -1.78, -1.84); O (1.66, -2.16, -2.65); O (8.13, 1.09, 0.90)

Heated to 2200 K, 1.5 ps at each temperature: Al10O13